**Computed conformers (gas phase, atoms numbered as in the SMILES, hydrogens last, ±0.4 kJ/mol)**

CC(=O)OCOCF:

conformer: shape | ΔE (kJ/mol)
- 1: C1-C2-O4-C5 -177°; C2-O4-C5-O6 78°; O4-C5-O6-C7 -120°; C5-O6-C7-F8 -76° | 0.0
- 2: C1-C2-O4-C5 173°; C2-O4-C5-O6 -96°; O4-C5-O6-C7 76°; C5-O6-C7-F8 -83° | 0.7
- 3: C1-C2-O4-C5 -179°; C2-O4-C5-O6 -178°; O4-C5-O6-C7 -72°; C5-O6-C7-F8 -70° | 5.3
- 4: C1-C2-O4-C5 174°; C2-O4-C5-O6 -80°; O4-C5-O6-C7 -74°; C5-O6-C7-F8 80° | 5.7
- 5: C1-C2-O4-C5 180°; C2-O4-C5-O6 178°; O4-C5-O6-C7 -83°; C5-O6-C7-F8 78° | 10.1

C#CC[C@H](N)OC(C)=O:

- 1: C2-C3-C4-N5 -176°; C3-C4-N5-H14 -61°; C3-C4-O6-C7 -166°; C4-O6-C7-C8 178° | 0.0
- 2: C2-C3-C4-N5 177°; C3-C4-N5-H14 -65°; C3-C4-O6-C7 64°; C4-O6-C7-C8 -177°; hydrogen bond N5-H···O9 2.30 Å | 6.4
- 3: C2-C3-C4-N5 -66°; C3-C4-N5-H14 178°; C3-C4-O6-C7 -81°; C4-O6-C7-C8 -177° | 8.7
- 4: C2-C3-C4-N5 -178°; C3-C4-N5-H14 44°; C3-C4-O6-C7 -171°; C4-O6-C7-C8 -179° | 11.5
- 5: C2-C3-C4-N5 -61°; C3-C4-N5-H14 -46°; C3-C4-O6-C7 -83°; C4-O6-C7-C8 -178° | 15.4

NC(=O)N1CC[C@H]2CCC[C@@H]21:

- 1: H12-N1-C2-O3 17°; N1-C2-N4-C5 -165° | 0.0
- 2: H12-N1-C2-O3 -152°; N1-C2-N4-C5 23° | 0.5
- 3: H12-N1-C2-O3 -157°; N1-C2-N4-C5 -168° | 3.0
- 4: H12-N1-C2-O3 16°; N1-C2-N4-C5 23° | 4.3

FC(F)[C@H]1CC[C@H](Cc2cnnnc2)OC1:

- 1: F1-C2-C4-C5 61°; C6-C7-C8-C9 176°; C7-C8-C9-C10 76°; C2 on C4 equatorial; C8 on C7 equatorial | 0.0
- 2: F1-C2-C4-C5 179°; C6-C7-C8-C9 -57°; C7-C8-C9-C10 -72°; C2 on C4 equatorial; C8 on C7 equatorial | 0.9
- 3: F1-C2-C4-C5 62°; C6-C7-C8-C9 67°; C7-C8-C9-C10 77°; C2 on C4 equatorial; C8 on C7 equatorial | 3.5
- 4: F1-C2-C4-C5 -177°; C6-C7-C8-C9 -57°; C7-C8-C9-C10 -75° | 19.7
- 5: F1-C2-C4-C5 174°; C6-C7-C8-C9 174°; C7-C8-C9-C10 78° | 20.5

OB(O)CO/C=C/c1cccs1:

- 1: H13-O1-B2-O3 0°; O1-B2-O3-H14 180°; O1-B2-C4-O5 -180°; B2-C4-O5-C6 177°; C4-O5-C6-C7 1° | 0.0
- 2: H13-O1-B2-O3 -1°; O1-B2-O3-H14 -178°; O1-B2-C4-O5 167°; B2-C4-O5-C6 -76°; C4-O5-C6-C7 1° | 3.2
- 3: H13-O1-B2-O3 179°; O1-B2-O3-H14 -2°; O1-B2-C4-O5 161°; B2-C4-O5-C6 -69°; C4-O5-C6-C7 -4° | 18.2
- 4: H13-O1-B2-O3 -179°; O1-B2-O3-H14 179°; O1-B2-C4-O5 -14°; B2-C4-O5-C6 -78°; C4-O5-C6-C7 2° | 19.6
- 5: H13-O1-B2-O3 0°; O1-B2-O3-H14 0°; O1-B2-C4-O5 3°; B2-C4-O5-C6 -180°; C4-O5-C6-C7 0° | 23.6